**Computed bond strengths (isolated molecules, 298.15 K, ±2 kJ/mol)**

CC(C)c1ccc(C2CC2)nc1:

| bond | radicals formed | bond dissociation enthalpy (kJ/mol) |
| --- | --- | --- |
| C-H | CC(C)c1c[c]c(C2CC2)nc1 + hydrogen atom ([H]) | 471.1 |
| C-H | CC(C)c1[c]cc(C2CC2)nc1 + hydrogen atom ([H]) | 465.2 |
| C-C | CC(C)c1cc[c]nc1 + [CH]1CC1 | 463.5 |
| C-H | CC(C)c1ccc(C2[CH]C2)nc1 + hydrogen atom ([H]) | 455.3 |
| C-H | CC(C)c1[c]nc(C2CC2)cc1 + hydrogen atom ([H]) | 446.7 |
| C-C | isopropyl radical (C[CH]C) + [c]1ccc(C2CC2)nc1 | 426.5 |
| C-H | [CH2]C(C)c1ccc(C2CC2)nc1 + hydrogen atom ([H]) | 425.3 |
| C-H | CC(C)c1ccc([C]2CC2)nc1 + hydrogen atom ([H]) | 423.3 |
| C-H | C[C](C)c1ccc(C2CC2)nc1 + hydrogen atom ([H]) | 363.8 |
| C-C | methyl radical ([CH3]) + C[CH]c1ccc(C2CC2)nc1 | 319.6 |

CC(C)c1ccc(C=O)cn1:

| bond | radicals formed | bond dissociation enthalpy (kJ/mol) |
| --- | --- | --- |
| C-H | CC(C)c1[c]cc(C=O)cn1 + hydrogen atom ([H]) | 473.0 |
| C-H | CC(C)c1c[c]c(C=O)cn1 + hydrogen atom ([H]) | 472.5 |
| C-H | CC(C)c1ccc(C=O)[c]n1 + hydrogen atom ([H]) | 446.8 |
| C-H | [CH2]C(C)c1ccc(C=O)cn1 + hydrogen atom ([H]) | 428.5 |
| C-C | CC(C)c1cc[c]cn1 + formyl radical ([CH]=O) | 416.4 |
| C-C | isopropyl radical (C[CH]C) + O=Cc1cc[c]nc1 | 413.4 |
| C-H | CC(C)c1ccc([C]=O)cn1 + hydrogen atom ([H]) | 381.1 |
| C-H | C[C](C)c1ccc(C=O)cn1 + hydrogen atom ([H]) | 357.0 |
| C-C | methyl radical ([CH3]) + C[CH]c1ccc(C=O)cn1 | 317.9 |

CC(C)c1ccc(C=O)nc1:

| bond | radicals formed | bond dissociation enthalpy (kJ/mol) |
| --- | --- | --- |
| C-H | CC(C)c1c[c]c(C=O)nc1 + hydrogen atom ([H]) | 480.2 |
| C-H | CC(C)c1[c]cc(C=O)nc1 + hydrogen atom ([H]) | 466.9 |
| C-H | CC(C)c1[c]nc(C=O)cc1 + hydrogen atom ([H]) | 448.0 |
| C-C | isopropyl radical (C[CH]C) + O=Cc1cc[c]cn1 | 428.6 |
| C-H | [CH2]C(C)c1ccc(C=O)nc1 + hydrogen atom ([H]) | 425.8 |
| C-C | CC(C)c1cc[c]nc1 + formyl radical ([CH]=O) | 395.9 |
| C-H | CC(C)c1ccc([C]=O)nc1 + hydrogen atom ([H]) | 390.4 |
| C-H | C[C](C)c1ccc(C=O)nc1 + hydrogen atom ([H]) | 358.5 |
| C-C | methyl radical ([CH3]) + C[CH]c1ccc(C=O)nc1 | 316.8 |

CC(C)c1ccc(CN)nc1:

| bond | radicals formed | bond dissociation enthalpy (kJ/mol) |
| --- | --- | --- |
| C-H | CC(C)c1c[c]c(CN)nc1 + hydrogen atom ([H]) | 470.7 |
| C-H | CC(C)c1[c]cc(CN)nc1 + hydrogen atom ([H]) | 464.9 |
| C-H | CC(C)c1[c]nc(CN)cc1 + hydrogen atom ([H]) | 443.9 |
| C-C | isopropyl radical (C[CH]C) + NCc1cc[c]cn1 | 426.2 |
| C-H | [CH2]C(C)c1ccc(CN)nc1 + hydrogen atom ([H]) | 425.2 |
| N-H | CC(C)c1ccc(C[NH])nc1 + hydrogen atom ([H]) | 417.8 |
| C-C | CC(C)c1cc[c]nc1 + [CH2]N | 386.3 |
| C-H | C[C](C)c1ccc(CN)nc1 + hydrogen atom ([H]) | 363.9 |
| C-H | CC(C)c1ccc([CH]N)nc1 + hydrogen atom ([H]) | 324.6 |
| C-C | methyl radical ([CH3]) + C[CH]c1ccc(CN)nc1 | 323.8 |
| C-N | [CH2]c1ccc(C(C)C)cn1 + amino radical ([NH2]) | 312.9 |

CC(C)c1ccc(CO)cn1:

| bond | radicals formed | bond dissociation enthalpy (kJ/mol) |
| --- | --- | --- |
| C-H | CC(C)c1[c]cc(CO)cn1 + hydrogen atom ([H]) | 471.3 |
| C-H | CC(C)c1c[c]c(CO)cn1 + hydrogen atom ([H]) | 470.3 |
| C-H | CC(C)c1ccc(CO)[c]n1 + hydrogen atom ([H]) | 446.1 |
| O-H | CC(C)c1ccc(C[O])cn1 + hydrogen atom ([H]) | 440.8 |
| C-H | [CH2]C(C)c1ccc(CO)cn1 + hydrogen atom ([H]) | 427.2 |
| C-C | CC(C)c1cc[c]cn1 + [CH2]O | 418.0 |
| C-C | isopropyl radical (C[CH]C) + OCc1cc[c]nc1 | 410.2 |
| C-H | C[C](C)c1ccc(CO)cn1 + hydrogen atom ([H]) | 361.1 |
| C-H | CC(C)c1ccc([CH]O)cn1 + hydrogen atom ([H]) | 348.5 |
| C-O | [CH2]c1ccc(C(C)C)nc1 + hydroxyl radical ([OH]) | 340.5 |
| C-C | methyl radical ([CH3]) + C[CH]c1ccc(CO)cn1 | 322.1 |

CC(C)c1ccc(CO)nc1:

| bond | radicals formed | bond dissociation enthalpy (kJ/mol) |
| --- | --- | --- |
| C-H | CC(C)c1c[c]c(CO)nc1 + hydrogen atom ([H]) | 472.5 |
| C-H | CC(C)c1[c]cc(CO)nc1 + hydrogen atom ([H]) | 466.9 |
| C-H | CC(C)c1[c]nc(CO)cc1 + hydrogen atom ([H]) | 450.5 |
| O-H | CC(C)c1ccc(C[O])nc1 + hydrogen atom ([H]) | 445.5 |
| C-C | isopropyl radical (C[CH]C) + OCc1cc[c]cn1 | 428.8 |
| C-H | [CH2]C(C)c1ccc(CO)nc1 + hydrogen atom ([H]) | 425.4 |
| C-C | CC(C)c1cc[c]nc1 + [CH2]O | 410.0 |
| C-H | C[C](C)c1ccc(CO)nc1 + hydrogen atom ([H]) | 364.9 |
| C-O | [CH2]c1ccc(C(C)C)cn1 + hydroxyl radical ([OH]) | 354.5 |
| C-H | CC(C)c1ccc([CH]O)nc1 + hydrogen atom ([H]) | 334.1 |
| C-C | methyl radical ([CH3]) + C[CH]c1ccc(CO)nc1 | 323.0 |